Geometry of NCCC(=O)c1cnsn1, C5H7N3OS (computed, isolated molecules, Å, at the energy minimum)

Rotational constants (GHz): 3.462, 0.578, 0.516

17
NCCC(=O)c1cnsn1
H -1.400 -2.921 -0.740
N -0.435 -1.358 2.024
C -0.631 -1.421 0.713
H 1.137 0.705 0.994
H 0.836 2.957 -0.036
C 0.530 2.059 -0.572
C 0.233 0.974 0.445
S -0.902 -2.784 2.636
H -0.389 2.298 -1.118
N 1.631 1.650 -1.440
H 1.297 0.953 -2.093
N -1.367 -3.524 1.262
C -1.166 -2.664 0.280
C -0.317 -0.276 -0.185
O -0.523 -0.393 -1.377
H -0.489 1.310 1.193
H 1.954 2.435 -1.987